Heats of reaction (calculated, isolated molecules, 298.15 K, ±3 kJ/mol):

| reaction | ΔH (kJ/mol) | Gibbs energy of reaction (kJ/mol) | log10 K |
| --- | --- | --- | --- |
| CCC1CC(C(C)(C)C)CCC1=O + CO = CCC1CC(C(C)(C)C)CCC1(O)OC | -39 | 17 | -3.0 |
| CCC1CC(C(C)(C)C)CCC1=O + CN = CCC1CC(C(C)(C)C)CCC1=NC + O | 1 | 7 | -1.2 |
| CCC1CC(C(C)(C)C)CCC1=O + ClCl = CCC1CC(C(C)(C)CCl)CCC1=O + Cl | -122 | -119 | 20.8 |
| CCC1CC(C(C)(C)C)CCC1=O + C = CC(C)C + CCC1CC(C)CCC1=O | 8 | -1 | 0.2 |
| CCC1CC(C(C)(C)C)CCC1=O + C#N = CCC1CC(C(C)(C)C)CCC1(O)C#N | -49 | -1 | 0.1 |
| CCC1CC(C(C)(C)C)CCC1=O + NO = CCC1CC(C(C)(C)C)CCC1=NO + O | -42 | -35 | 6.1 |
| CCC1CC(C(C)(C)C)CCC1=O + ClCl = CCC1C(=O)CCC(C(C)(C)C)C1Cl + Cl | -123 | -118 | 20.7 |
| CCC1CC(C(C)(C)C)CCC1=O + O = CCC1CC(C(C)(C)C)CCC1(O)O | -24 | 25 | -4.4 |
| C=CCC=CCCCl + ClCl = C=CCC=CC(Cl)CCl + Cl | -125 | -121 | 21.3 |
| C=CCC=CCCCl + Br = ClCCC=CCCCBr | -75 | -28 | 4.9 |
| C=CCC=CCCCl + C = C=CCC=CCC + CCl | 19 | 14 | -2.5 |
| C=CCC=CCCCl + C = C=CCC=CC + CCCl | 10 | 1 | -0.2 |
| C=CCC=CCCCl + [H][H] = C=CCCCCCCl | -119 | -81 | 14.2 |
| C=CCC=CCCCl = C=CC=CCC=C + Cl | 45 | 2 | -0.3 |
| C=CCC=CCCCl + C=CC=C = ClCCC=CCC1CC=CCC1 | -168 | -105 | 18.4 |
| C=CCC=CCCCl + BrBr = ClCCC=CCC(Br)CBr | -128 | -78 | 13.7 |
| C=CC1CCCC(Cc2ccccc2)N1 + C = C=C + CC1CCCC(Cc2ccccc2)N1 | 17 | 13 | -2.3 |
| C=CC1CCCC(Cc2ccccc2)N1 + Br = BrCCC1CCCC(Cc2ccccc2)N1 | -67 | -23 | 4.0 |
| C=CC1CCCC(Cc2ccccc2)N1 + C = C=CC1CCCC(C)N1 + Cc1ccccc1 | 16 | 2 | -0.3 |
| C=CC1CCCC(Cc2ccccc2)N1 + [H][H] = CCC1CCCC(Cc2ccccc2)N1 | -127 | -92 | 16.1 |
| C=CC1CCCC(Cc2ccccc2)N1 + Br = CC(Br)C1CCCC(Cc2ccccc2)N1 | -85 | -38 | 6.7 |
| C=CC1CCCC(Cc2ccccc2)N1 + O = OCCC1CCCC(Cc2ccccc2)N1 | -44 | 6 | -1.0 |
| C=CC1CCCC(Cc2ccccc2)N1 + Cl = ClCCC1CCCC(Cc2ccccc2)N1 | -63 | -18 | 3.1 |
| C=CC1CCCC(Cc2ccccc2)N1 + ClCl = C=CC1CCC(Cl)C(Cc2ccccc2)N1 + Cl | -128 | -126 | 22.0 |
| Sc1cccc(NCCc2ccccc2)c1 + O[N+](=O)[O-] = O=[N+]([O-])c1c(S)cccc1NCCc1ccccc1 + O | -116 | -106 | 18.6 |
| Sc1cccc(NCCc2ccccc2)c1 + ClCl = Sc1cccc(NC(Cl)Cc2ccccc2)c1 + Cl | -141 | -138 | 24.3 |
| Sc1cccc(NCCc2ccccc2)c1 + ClCl = Sc1cc(NCCc2ccccc2)ccc1Cl + Cl | -122 | -118 | 20.8 |
| Sc1cccc(NCCc2ccccc2)c1 + ClCl = Sc1cccc(NCC(Cl)c2ccccc2)c1 + Cl | -125 | -122 | 21.5 |
| Sc1cccc(NCCc2ccccc2)c1 + C = CCc1ccccc1 + CNc1cccc(S)c1 | 26 | 11 | -1.9 |
| Sc1cccc(NCCc2ccccc2)c1 + O[N+](=O)[O-] = O=[N+]([O-])c1ccc(S)cc1NCCc1ccccc1 + O | -139 | -130 | 22.8 |
| Sc1cccc(NCCc2ccccc2)c1 + C = CCNc1cccc(S)c1 + Cc1ccccc1 | 18 | 1 | -0.1 |
| Sc1cccc(NCCc2ccccc2)c1 + ClCl = Sc1cccc(NCCc2ccc(Cl)cc2)c1 + Cl | -122 | -119 | 20.9 |